Reaction energies, computed (gas phase, 298.15 K, ±3 kJ/mol)

reaction: reaction enthalpy (kJ/mol)
ethane (CC) + O=COc1cncc(Cc2ccccc2)c1 ⇌ CC(=O)Oc1cncc(Cc2ccccc2)c1 + methane (C): -43.6
CC(=O)Oc1cncc(Cl)c1Cl + hydrogen chloride (Cl) ⇌ CC(=O)Oc1cncc(Cl)c1 + chlorine (ClCl): 110.8
CC(=O)Oc1cncc(F)c1Cl + hydrogen chloride (Cl) ⇌ CC(=O)Oc1cncc(F)c1 + chlorine (ClCl): 108.9
acetic acid (CC(=O)O) + Nc1cncc(O)c1 ⇌ CC(=O)Oc1cncc(N)c1 + water (O): 10.1
acetic acid (CC(=O)O) + Oc1cncc(O)c1 ⇌ CC(=O)Oc1cncc(O)c1 + water (O): 12.6
CC(=O)Oc1cncc(OC(=O)CCl)c1 + hydrogen chloride (Cl) ⇌ CC(=O)Oc1cncc(OC(C)=O)c1 + chlorine (ClCl): 93.6